## Electron affinities of radicals, computed (isolated molecules, 298.15 K, machine-learned potential, ±0.02 eV)

| radical | anion | electron affinity (eV) |
| --- | --- | --- |
| CCOC1CC[N]CC1 | CCOC1CC[N-]CC1 | 0.910 |
| c1cc2c(cn1)[N]C2 | c1cc2c(cn1)[N-]C2 | 1.818 |